Computed bond dissociation enthalpy by substituent (isolated molecules, 298.15 K, ±2 kJ/mol)

{"substituent": "4-nitrophenyl", "molecule": "N#CCc1ccc(-c2ccc([N+](=O)[O-])cc2)cc1", "product": "N#CCc1[c]cc(-c2ccc([N+](=O)[O-])cc2)cc1 + [H]", "bond_dissociation_enthalpy_kj_per_mol": 472.6}
{"substituent": "H", "molecule": "N#CCc1ccccc1 (cyanomethylbenzene)", "product": "N#CCc1[c]cccc1 + [H]", "bond_dissociation_enthalpy_kj_per_mol": 473.1}
{"substituent": "chloro", "molecule": "N#CCc1ccc(Cl)cc1", "product": "N#CCc1[c]cc(Cl)cc1 + [H]", "bond_dissociation_enthalpy_kj_per_mol": 474.1}
{"substituent": "trifluoromethyl", "molecule": "N#CCc1ccc(C(F)(F)F)cc1", "product": "N#CCc1[c]cc(C(F)(F)F)cc1 + [H]", "bond_dissociation_enthalpy_kj_per_mol": 475.8}
{"substituent": "cyano", "molecule": "N#CCc1ccc(C#N)cc1", "product": "N#CCc1[c]cc(C#N)cc1 + [H]", "bond_dissociation_enthalpy_kj_per_mol": 476.1}

{"substituent": "methoxycarbonyl", "molecule": "COC(=O)CSCNC(C)=O", "product": "COC(=O)CS[CH]NC(C)=O + [H]", "bond_dissociation_enthalpy_kj_per_mol": 371.0}
{"substituent": "benzyl", "molecule": "CC(=O)NCSCCc1ccccc1", "product": "CC(=O)N[CH]SCCc1ccccc1 + [H]", "bond_dissociation_enthalpy_kj_per_mol": 374.8}
{"substituent": "methylsulfonyl", "molecule": "CC(=O)NCSCS(C)(=O)=O", "product": "CC(=O)N[CH]SCS(C)(=O)=O + [H]", "bond_dissociation_enthalpy_kj_per_mol": 376.6}
{"substituent": "nitro", "molecule": "CC(=O)NCSC[N+](=O)[O-]", "product": "CC(=O)N[CH]SC[N+](=O)[O-] + [H]", "bond_dissociation_enthalpy_kj_per_mol": 380.4}
{"substituent": "carbamoyl", "molecule": "CC(=O)NCSCC(N)=O", "product": "CC(=O)N[CH]SCC(N)=O + [H]", "bond_dissociation_enthalpy_kj_per_mol": 384.2}

{"substituent": "cyclobutyl", "molecule": "c1cc(C2CCC2)cc(C2CC2)c1", "product": "[c]1c(C2CCC2)cccc1C1CC1 + [H]", "bond_dissociation_enthalpy_kj_per_mol": 465.8}
{"substituent": "isopropyl", "molecule": "CC(C)c1cccc(C2CC2)c1", "product": "CC(C)c1[c]c(C2CC2)ccc1 + [H]", "bond_dissociation_enthalpy_kj_per_mol": 468.0}
{"substituent": "phenyl", "molecule": "c1ccc(-c2cccc(C3CC3)c2)cc1", "product": "[c]1c(-c2ccccc2)cccc1C1CC1 + [H]", "bond_dissociation_enthalpy_kj_per_mol": 468.3}
{"substituent": "2-hydroxyethyl", "molecule": "OCCc1cccc(C2CC2)c1", "product": "OCCc1[c]c(C2CC2)ccc1 + [H]", "bond_dissociation_enthalpy_kj_per_mol": 469.2}
{"substituent": "methoxy", "molecule": "COc1cccc(C2CC2)c1", "product": "COc1[c]c(C2CC2)ccc1 + [H]", "bond_dissociation_enthalpy_kj_per_mol": 471.9}